Electron affinities of radicals, calculated (isolated molecules, 298.15 K, ±0.02 eV)

{"radical": "CCN1CCC(C(C)C)[CH]C1=O", "anion": "CCN1CCC(C(C)C)[CH-]C1=O", "electron_affinity_ev": 1.434}
{"radical": "CC1CCCC([NH])C1", "anion": "CC1CCCC([NH-])C1", "electron_affinity_ev": 0.860}
{"radical": "[NH]CC1CC(N)CCC1=O", "anion": "[NH-]CC1CC(N)CCC1=O", "electron_affinity_ev": 1.246}
{"radical": "NC[C]1CC(N)CCC1=O", "anion": "NC[C-]1CC(N)CCC1=O", "electron_affinity_ev": 1.853}
{"radical": "[NH]C1CCC(=O)C(CN)C1", "anion": "[NH-]C1CCC(=O)C(CN)C1", "electron_affinity_ev": 1.311}
{"radical": "NCC1CC(N)C[CH]C1=O", "anion": "NCC1CC(N)C[CH-]C1=O", "electron_affinity_ev": 1.879}